# Reaction enthalpies from bond strengths (computed, isolated molecules, 298.15 K, bond dissociation enthalpies in kJ/mol, machine-learned potential, ±2 kJ/mol)

C=Cc1cscc1N(C)C + ClCl (chlorine) -> Cl (hydrogen chloride) + C=Cc1c(N(C)C)csc1Cl
Broken: H-C in C=Cc1cscc1N(C)C 490.8, Cl-Cl in ClCl (chlorine) 242.0
Formed: H-Cl in Cl (hydrogen chloride) 431.1, C-Cl in C=Cc1c(N(C)C)csc1Cl 408.6
ΔH = 732.8 - 839.7 = -106.9 kJ/mol